Conformers (computed, isolated molecules, atoms numbered as in the SMILES, hydrogens last, from a machine-learned potential, ±0.4 kJ/mol):

NCc1ccc(-c2ccncc2)o1

{"conformer": "1", "shape": "H14-N1-C2-C3 -59°; N1-C2-C3-C4 -111°; C5-C6-C7-C8 3°", "relative_energy_kj_per_mol": 0.0}
{"conformer": "2", "shape": "H14-N1-C2-C3 -60°; N1-C2-C3-C4 -110°; C5-C6-C7-C8 9°", "relative_energy_kj_per_mol": 0.2}
{"conformer": "3", "shape": "H14-N1-C2-C3 71°; N1-C2-C3-C4 14°; C5-C6-C7-C8 180°", "relative_energy_kj_per_mol": 3.1}
{"conformer": "4", "shape": "H14-N1-C2-C3 -176°; N1-C2-C3-C4 -113°; C5-C6-C7-C8 -174°", "relative_energy_kj_per_mol": 5.1}
{"conformer": "5", "shape": "H14-N1-C2-C3 66°; N1-C2-C3-C4 -112°; C5-C6-C7-C8 -4°", "relative_energy_kj_per_mol": 5.5}

CC(C)(C)CC(C)(C)[C@H]1CN[C@H](/C=C/C#N)C[C@H](Cl)C1

{"conformer": "1", "shape": "C1-C2-C5-C6 -164°; C2-C5-C6-C7 74°; C5-C6-C9-C10 169°; N11-C12-C13-C14 -17°", "relative_energy_kj_per_mol": 0.0}
{"conformer": "2", "shape": "C1-C2-C5-C6 168°; C2-C5-C6-C7 46°; C5-C6-C9-C10 -59°; N11-C12-C13-C14 -15°", "relative_energy_kj_per_mol": 3.3}
{"conformer": "3", "shape": "C1-C2-C5-C6 -163°; C2-C5-C6-C7 -167°; C5-C6-C9-C10 44°; N11-C12-C13-C14 -16°", "relative_energy_kj_per_mol": 4.6}
{"conformer": "4", "shape": "C1-C2-C5-C6 168°; C2-C5-C6-C7 -76°; C5-C6-C9-C10 46°; N11-C12-C13-C14 -16°", "relative_energy_kj_per_mol": 5.5}
{"conformer": "5", "shape": "C1-C2-C5-C6 -50°; C2-C5-C6-C7 -42°; C5-C6-C9-C10 166°; N11-C12-C13-C14 124°", "relative_energy_kj_per_mol": 6.7}

CC(C)(C)CC(C)(C)[C@H]1CN[C@H](/C=C\C#N)C[C@H](Cl)C1

{"conformer": "1", "shape": "C1-C2-C5-C6 79°; C2-C5-C6-C7 73°; C5-C6-C9-C10 169°; N11-C12-C13-C14 129°", "relative_energy_kj_per_mol": 0.0}
{"conformer": "2", "shape": "C1-C2-C5-C6 -75°; C2-C5-C6-C7 -75°; C5-C6-C9-C10 -75°; N11-C12-C13-C14 126°", "relative_energy_kj_per_mol": 2.7}
{"conformer": "3", "shape": "C1-C2-C5-C6 -167°; C2-C5-C6-C7 72°; C5-C6-C9-C10 -73°; N11-C12-C13-C14 122°", "relative_energy_kj_per_mol": 3.4}
{"conformer": "4", "shape": "C1-C2-C5-C6 50°; C2-C5-C6-C7 44°; C5-C6-C9-C10 46°; N11-C12-C13-C14 124°", "relative_energy_kj_per_mol": 5.4}
{"conformer": "5", "shape": "C1-C2-C5-C6 -78°; C2-C5-C6-C7 173°; C5-C6-C9-C10 59°; N11-C12-C13-C14 138°", "relative_energy_kj_per_mol": 12.0}